Calculated heats of reaction (isolated molecules, 298.15 K, ±0.5 to 1 kcal/mol)

{"reaction": "Clc1cccc2nnsc12 + nitric acid (O[N+](=O)[O-]) → O=[N+]([O-])c1ccc2nnsc2c1Cl + water (O)", "type": "nitration of the aromatic ring with nitric acid", "delta_h_kcal_per_mol": -21.6, "gibbs_energy_of_reaction_kcal_per_mol": -20.3}
{"reaction": "Clc1cccc2nnsc12 + nitric acid (O[N+](=O)[O-]) → O=[N+]([O-])c1cc(Cl)c2snnc2c1 + water (O)", "type": "nitration of the aromatic ring with nitric acid", "delta_h_kcal_per_mol": -27.2, "gibbs_energy_of_reaction_kcal_per_mol": -25.8}
{"reaction": "Clc1cccc2nnsc12 + chlorine (ClCl) → Clc1ccc2nnsc2c1Cl + hydrogen chloride (Cl)", "type": "chlorination of the aromatic ring", "delta_h_kcal_per_mol": -26.7, "gibbs_energy_of_reaction_kcal_per_mol": -26.2}
{"reaction": "Clc1cccc2nnsc12 + chlorine (ClCl) → Clc1ccc(Cl)c2snnc12 + hydrogen chloride (Cl)", "type": "chlorination of the aromatic ring", "delta_h_kcal_per_mol": -26.2, "gibbs_energy_of_reaction_kcal_per_mol": -25.7}
{"reaction": "Clc1ccsc1Cc1cccc2ccnnc12 + nitric acid (O[N+](=O)[O-]) → O=[N+]([O-])c1cnnc2c(Cc3sccc3Cl)cccc12 + water (O)", "type": "nitration of the aromatic ring with nitric acid", "delta_h_kcal_per_mol": -23.7, "gibbs_energy_of_reaction_kcal_per_mol": -22.1}
{"reaction": "Clc1ccsc1Cc1cccc2ccnnc12 + chlorine (ClCl) → Clc1cc2cccc(Cc3sccc3Cl)c2nn1 + hydrogen chloride (Cl)", "type": "chlorination of the aromatic ring", "delta_h_kcal_per_mol": -28.8, "gibbs_energy_of_reaction_kcal_per_mol": -28.1}
{"reaction": "Clc1ccsc1Cc1cccc2ccnnc12 + methane (C) → Cc1cccc2ccnnc12 + Cc1sccc1Cl", "type": "exchange of groups with methane", "delta_h_kcal_per_mol": 3.3, "gibbs_energy_of_reaction_kcal_per_mol": -0.7}
{"reaction": "Clc1ccsc1Cc1cccc2ccnnc12 + chlorine (ClCl) → Clc1cc(Cc2sccc2Cl)c2nnccc2c1 + hydrogen chloride (Cl)", "type": "chlorination of the aromatic ring", "delta_h_kcal_per_mol": -29.0, "gibbs_energy_of_reaction_kcal_per_mol": -28.3}
{"reaction": "Clc1ccsn1 + chlorine (ClCl) → Clc1csnc1Cl + hydrogen chloride (Cl)", "type": "chlorination of the aromatic ring", "delta_h_kcal_per_mol": -25.3, "gibbs_energy_of_reaction_kcal_per_mol": -24.8}
{"reaction": "Clc1ccsn1 + nitric acid (O[N+](=O)[O-]) → O=[N+]([O-])c1cc(Cl)ns1 + water (O)", "type": "nitration of the aromatic ring with nitric acid", "delta_h_kcal_per_mol": -21.8, "gibbs_energy_of_reaction_kcal_per_mol": -20.6}
{"reaction": "Clc1ccsn1 + nitric acid (O[N+](=O)[O-]) → O=[N+]([O-])c1csnc1Cl + water (O)", "type": "nitration of the aromatic ring with nitric acid", "delta_h_kcal_per_mol": -21.2, "gibbs_energy_of_reaction_kcal_per_mol": -19.9}
{"reaction": "Clc1ccsn1 + chlorine (ClCl) → Clc1cc(Cl)sn1 + hydrogen chloride (Cl)", "type": "chlorination of the aromatic ring", "delta_h_kcal_per_mol": -24.7, "gibbs_energy_of_reaction_kcal_per_mol": -24.3}